## Computed bond dissociation enthalpies (gas phase, 298.15 K, from a machine-learned potential, ±0.5 kcal/mol)

### CN(C)C1CCCCC1C(N)=O

| bond | radicals formed | bond dissociation enthalpy (kcal/mol) |
| --- | --- | --- |
| C-N | methyl radical ([CH3]) + C[N]C1CCCCC1C(N)=O | 76.4 |
| C-N | C[N]C + NC(=O)C1[CH]CCCC1 | 79.9 |
| C-C | CN(C)C1[CH]CCCC1 + N[C]=O | 88.1 |
| C-H | [CH2]N(C)C1CCCCC1C(N)=O + hydrogen atom ([H]) | 91.6 |
| C-H | CN(C)[C]1CCCCC1C(N)=O + hydrogen atom ([H]) | 91.8 |
| C-H | CN(C)C1CCCC[C]1C(N)=O + hydrogen atom ([H]) | 92.2 |
| C-H | CN(C)C1[CH]CCCC1C(N)=O + hydrogen atom ([H]) | 98.7 |
| C-H | CN(C)C1CCC[CH]C1C(N)=O + hydrogen atom ([H]) | 99.0 |
| C-H | CN(C)C1C[CH]CCC1C(N)=O + hydrogen atom ([H]) | 99.1 |
| C-H | CN(C)C1CC[CH]CC1C(N)=O + hydrogen atom ([H]) | 99.2 |
| C-N | CN(C)C1CCCCC1[C]=O + amino radical ([NH2]) | 99.9 |
| N-H | CN(C)C1CCCCC1C([NH])=O + hydrogen atom ([H]) | 111.4 |

### CN(C)C1CCCCC1C1CC1

| bond | radicals formed | bond dissociation enthalpy (kcal/mol) |
| --- | --- | --- |
| C-N | methyl radical ([CH3]) + C[N]C1CCCCC1C1CC1 | 75.0 |
| C-N | C[N]C + [CH]1CCCCC1C1CC1 | 76.5 |
| C-H | [CH2]N(C)C1CCCCC1C1CC1 + hydrogen atom ([H]) | 90.6 |
| C-H | CN(C)C1CCCC[C]1C1CC1 + hydrogen atom ([H]) | 94.3 |
| C-H | CN(C)[C]1CCCCC1C1CC1 + hydrogen atom ([H]) | 94.4 |
| C-C | CN(C)C1[CH]CCCC1 + [CH]1CC1 | 96.8 |
| C-H | CN(C)C1C[CH]CCC1C1CC1 + hydrogen atom ([H]) | 98.9 |
| C-H | CN(C)C1[CH]CCCC1C1CC1 + hydrogen atom ([H]) | 99.0 |
| C-H | CN(C)C1CC[CH]CC1C1CC1 + hydrogen atom ([H]) | 99.0 |
| C-H | CN(C)C1CCC[CH]C1C1CC1 + hydrogen atom ([H]) | 99.1 |
| C-H | CN(C)C1CCCCC1[C]1CC1 + hydrogen atom ([H]) | 106.1 |
| C-H | CN(C)C1CCCCC1C1[CH]C1 + hydrogen atom ([H]) | 108.2 |

### CN(C)C1CCCCC1C=O

| bond | radicals formed | bond dissociation enthalpy (kcal/mol) |
| --- | --- | --- |
| C-N | methyl radical ([CH3]) + C[N]C1CCCCC1C=O | 75.4 |
| C-N | C[N]C + O=CC1[CH]CCCC1 | 77.4 |
| C-C | CN(C)C1[CH]CCCC1 + formyl radical ([CH]=O) | 82.1 |
| C-H | CN(C)C1CCCC[C]1C=O + hydrogen atom ([H]) | 86.1 |
| C-H | CN(C)C1CCCCC1[C]=O + hydrogen atom ([H]) | 88.3 |
| C-H | [CH2]N(C)C1CCCCC1C=O + hydrogen atom ([H]) | 91.5 |
| C-H | CN(C)[C]1CCCCC1C=O + hydrogen atom ([H]) | 91.7 |
| C-H | CN(C)C1CC[CH]CC1C=O + hydrogen atom ([H]) | 98.1 |
| C-H | CN(C)C1[CH]CCCC1C=O + hydrogen atom ([H]) | 98.2 |
| C-H | CN(C)C1CCC[CH]C1C=O + hydrogen atom ([H]) | 98.5 |
| C-H | CN(C)C1C[CH]CCC1C=O + hydrogen atom ([H]) | 99.2 |

### CN(C)C1CCCCC1Cc1ccccc1

| bond | radicals formed | bond dissociation enthalpy (kcal/mol) |
| --- | --- | --- |
| C-N | methyl radical ([CH3]) + C[N]C1CCCCC1Cc1ccccc1 | 75.9 |
| C-C | CN(C)C1[CH]CCCC1 + benzyl radical ([CH2]c1ccccc1) | 77.2 |
| C-N | C[N]C + [CH]1CCCCC1Cc1ccccc1 | 77.7 |
| C-H | CN(C)C1CCCCC1[CH]c1ccccc1 + hydrogen atom ([H]) | 88.2 |
| C-H | [CH2]N(C)C1CCCCC1Cc1ccccc1 + hydrogen atom ([H]) | 90.5 |
| C-H | CN(C)[C]1CCCCC1Cc1ccccc1 + hydrogen atom ([H]) | 92.8 |
| C-H | CN(C)C1CCCC[C]1Cc1ccccc1 + hydrogen atom ([H]) | 96.1 |
| C-H | CN(C)C1[CH]CCCC1Cc1ccccc1 + hydrogen atom ([H]) | 98.5 |
| C-H | CN(C)C1C[CH]CCC1Cc1ccccc1 + hydrogen atom ([H]) | 98.9 |
| C-H | CN(C)C1CC[CH]CC1Cc1ccccc1 + hydrogen atom ([H]) | 99.1 |
| C-H | CN(C)C1CCC[CH]C1Cc1ccccc1 + hydrogen atom ([H]) | 99.1 |
| C-C | [CH2]C1CCCCC1N(C)C + phenyl radical ([c]1ccccc1) | 103.3 |
| C-H | CN(C)C1CCCCC1Cc1[c]cccc1 + hydrogen atom ([H]) | 111.7 |
| C-H | CN(C)C1CCCCC1Cc1cc[c]cc1 + hydrogen atom ([H]) | 112.2 |
| C-H | CN(C)C1CCCCC1Cc1c[c]ccc1 + hydrogen atom ([H]) | 112.3 |